# Computed deprotonation enthalpy by substituent (gas phase, 298.15 K, ±0.5 kcal/mol)

{"substituent": "nitro", "molecule": "O=C(CCO)OC[N+](=O)[O-]", "product": "O=C(CCO)O[CH-][N+](=O)[O-]", "deprotonation_enthalpy_kcal_per_mol": 344.2}
{"substituent": "formyl", "molecule": "O=CCOC(=O)CCO", "product": "O=C[CH-]OC(=O)CCO", "deprotonation_enthalpy_kcal_per_mol": 346.8}
{"substituent": "acetyl", "molecule": "CC(=O)COC(=O)CCO", "product": "CC(=O)[CH-]OC(=O)CCO", "deprotonation_enthalpy_kcal_per_mol": 350.4}
{"substituent": "methylsulfonyl", "molecule": "CS(=O)(=O)COC(=O)CCO", "product": "CS(=O)(=O)[CH-]OC(=O)CCO", "deprotonation_enthalpy_kcal_per_mol": 358.0}
{"substituent": "carboxy", "molecule": "O=C(O)COC(=O)CCO", "product": "O=C(O)[CH-]OC(=O)CCO", "deprotonation_enthalpy_kcal_per_mol": 358.5}
{"substituent": "methoxycarbonyl", "molecule": "COC(=O)COC(=O)CCO", "product": "COC(=O)[CH-]OC(=O)CCO", "deprotonation_enthalpy_kcal_per_mol": 359.3}
{"substituent": "cyano", "molecule": "N#CCOC(=O)CCO", "product": "N#C[CH-]OC(=O)CCO", "deprotonation_enthalpy_kcal_per_mol": 359.4}
{"substituent": "carbamoyl", "molecule": "NC(=O)COC(=O)CCO", "product": "NC(=O)[CH-]OC(=O)CCO", "deprotonation_enthalpy_kcal_per_mol": 361.1}